# Calculated geometry and vibrations of FC(F)C1=CCC[C@@H]1C1CCC1, C10H14F2 (isolated molecules, Å, at the energy minimum)

Vibrational wavenumbers, cm⁻¹: 62, 76, 96, 111, 148, 163, 185, 284, 308, 359, 412, 416, 544, 583, 640, 668, 756, 783, 797, 837, 862, 895, 915, 939, 944, 963, 975, 1000, 1013, 1046, 1072, 1087, 1109, 1118, 1161, 1194, 1206, 1220, 1240, 1257, 1260, 1262, 1274, 1283, 1291, 1307, 1326, 1345, 1373, 1374, 1406, 1416, 1482, 1487, 1491, 1503, 1517, 1699, 2991, 3031, 3040, 3045, 3047, 3062, 3067, 3089, 3101, 3108, 3112, 3125, 3141, 3188
Zero-point energy: 139.7 kcal/mol
Entropy at 298.15 K (vibrations below 60 cm^-1 counted as 60): 440.6 J/(mol K)
Rotational constants (GHz): 1.131, 0.842, 0.546

26
FC(F)C1=CCC[C@@H]1C1CCC1 C10H14F2
H 0.5424 -0.1138 2.7405
H -1.7145 0.3919 -3.0782
H -3.1841 -1.1979 0.9568
F -2.3382 0.4275 1.7371
H 2.9743 0.2392 -0.3503
H 2.8340 1.6690 2.2228
H -1.1071 -1.2340 -3.3352
H 0.7626 -0.9114 -1.9110
C 2.2139 0.7226 0.2600
H 1.0641 -1.1061 0.5199
C -1.2350 -0.4567 -2.5828
H -3.0090 -1.4276 -1.5134
C -2.0693 -0.9004 -1.4151
H 2.9771 -0.0958 2.1389
C 0.8915 0.5331 1.9412
H -0.4992 1.3461 -0.3458
C 0.0875 -0.0530 -1.9109
C 0.8826 -0.0283 0.4999
C -0.2615 0.2795 -0.4452
C -2.1987 -0.7451 1.0541
H 0.5939 0.7666 -2.4168
C -1.5404 -0.5087 -0.2534
F -1.4453 -1.5616 1.8477
H 2.0192 1.7208 -0.1367
C 2.4103 0.7660 1.7901
H 0.3489 1.4781 1.9857